# Vibrations, computed (isolated molecules, harmonic)

## CO[C@@H](CC(C)(C)C)C(=O)O, C8H16O3

Harmonic vibrations (cm^-1): 32, 57, 82, 125, 149, 188, 219, 231, 260, 276, 298, 298, 332, 348, 389, 406, 456, 509, 542, 667, 697, 734, 788, 849, 904, 947, 952, 961, 964, 995, 1048, 1076, 1092, 1147, 1187, 1196, 1210, 1242, 1259, 1284, 1299, 1329, 1372, 1389, 1398, 1404, 1408, 1434, 1470, 1484, 1487, 1488, 1491, 1505, 1512, 1515, 1517, 1522, 1848, 3011, 3024, 3027, 3029, 3033, 3058, 3076, 3085, 3102, 3102, 3103, 3107, 3108, 3113, 3151, 3681
Zero-point energy: 623 kJ/mol
Entropy at 298.15 K (vibrations below 60 cm^-1 counted as 60): 466.2 J/(mol K)
Rotational constants (GHz): 1.579, 0.712, 0.594

## C=C(/C=C/c1ccc(C(F)(F)F)cc1)P(C)C, C13H14F3P

Harmonic vibrations (cm^-1): 5, 22, 33, 58, 65, 112, 136, 152, 185, 190, 196, 243, 253, 261, 277, 298, 362, 394, 402, 415, 456, 475, 497, 555, 585, 605, 634, 649, 665, 690, 699, 732, 754, 775, 832, 843, 849, 864, 888, 891, 917, 924, 968, 974, 990, 994, 996, 1034, 1091, 1130, 1174, 1205, 1206, 1230, 1269, 1294, 1315, 1329, 1333, 1341, 1356, 1361, 1435, 1449, 1466, 1472, 1478, 1485, 1557, 1616, 1623, 1664, 1676, 3029, 3032, 3117, 3119, 3131, 3135, 3137, 3139, 3146, 3182, 3190, 3206, 3219, 3238
Zero-point energy: 624 kJ/mol
Entropy at 298.15 K (vibrations below 60 cm^-1 counted as 60): 563.4 J/(mol K)
Rotational constants (GHz): 1.411, 0.129, 0.124

## CC(=O)N[C@@H]1CCC[C@@H]2CNC[C@@H]3CC[C@@]231, C13H22N2O

Harmonic vibrations (cm^-1): 35, 66, 77, 97, 127, 153, 197, 215, 243, 270, 299, 312, 339, 368, 412, 416, 450, 485, 516, 533, 580, 594, 611, 646, 685, 745, 784, 812, 822, 854, 862, 886, 899, 916, 928, 954, 975, 992, 1001, 1006, 1023, 1032, 1043, 1058, 1062, 1095, 1109, 1127, 1142, 1146, 1171, 1186, 1193, 1209, 1220, 1228, 1248, 1265, 1269, 1282, 1302, 1303, 1315, 1336, 1352, 1355, 1365, 1374, 1386, 1396, 1400, 1409, 1417, 1440, 1478, 1481, 1487, 1492, 1495, 1496, 1504, 1511, 1513, 1526, 1567, 1723, 2972, 2993, 3006, 3011, 3023, 3026, 3030, 3051, 3056, 3060, 3069, 3071, 3073, 3079, 3082, 3098, 3118, 3131, 3134, 3146, 3421, 3539
Zero-point energy: 902 kJ/mol
Entropy at 298.15 K (vibrations below 60 cm^-1 counted as 60): 497.5 J/(mol K)
Rotational constants (GHz): 0.692, 0.493, 0.449

## CC(=O)N[C@@H]1CCC[C@@H]2CNC[C@@H]3CC[C@]231, C13H22N2O

Harmonic vibrations (cm^-1): 42, 54, 70, 71, 112, 128, 189, 217, 249, 264, 277, 286, 310, 356, 375, 416, 444, 462, 482, 508, 530, 549, 594, 622, 645, 668, 735, 800, 805, 842, 869, 887, 894, 924, 934, 953, 966, 984, 1002, 1010, 1024, 1039, 1057, 1058, 1064, 1098, 1106, 1131, 1153, 1162, 1177, 1189, 1195, 1216, 1225, 1236, 1258, 1262, 1267, 1273, 1281, 1303, 1314, 1328, 1336, 1338, 1373, 1378, 1385, 1390, 1393, 1401, 1408, 1423, 1467, 1478, 1486, 1487, 1492, 1493, 1496, 1504, 1507, 1526, 1552, 1740, 2946, 2970, 2992, 3008, 3012, 3026, 3032, 3044, 3054, 3059, 3063, 3065, 3068, 3078, 3082, 3083, 3109, 3127, 3133, 3153, 3559, 3645
Zero-point energy: 899 kJ/mol
Entropy at 298.15 K (vibrations below 60 cm^-1 counted as 60): 510.5 J/(mol K)
Rotational constants (GHz): 0.790, 0.458, 0.350